## Computed enthalpies of homolysis (isolated molecules, 298.15 K, from a machine-learned potential, ±0.7 kcal/mol)

### Cc1ncnnc1C(=O)Nc1cc(Cl)ccc1Br

bond: radicals formed | enthalpy of homolysis (kcal/mol)
- C-N: Cc1ncnnc1C([NH])=O + Clc1c[c]c(Br)cc1 | 116.9
- C-H: Cc1ncnnc1C(=O)Nc1cc(Cl)[c]cc1Br + hydrogen atom, [H] | 115.3
- C-H: Cc1ncnnc1C(=O)Nc1[c]c(Cl)ccc1Br + hydrogen atom, [H] | 114.4
- C-H: Cc1ncnnc1C(=O)Nc1cc(Cl)c[c]c1Br + hydrogen atom, [H] | 114.0
- C-H: Cc1n[c]nnc1C(=O)Nc1cc(Cl)ccc1Br + hydrogen atom, [H] | 110.5
- N-H: Cc1ncnnc1C(=O)[N]c1cc(Cl)ccc1Br + hydrogen atom, [H] | 103.5
- C-C: methyl radical, [CH3] + O=C(Nc1cc(Cl)ccc1Br)c1[c]ncnn1 | 101.6
- C-C: Cc1[c]nncn1 + O=[C]Nc1cc(Cl)ccc1Br | 99.3
- C-Cl: Cc1ncnnc1C(=O)Nc1c[c]ccc1Br + chlorine atom, [Cl] | 96.7
- C-H: [CH2]c1ncnnc1C(=O)Nc1cc(Cl)ccc1Br + hydrogen atom, [H] | 91.7
- C-N: Cc1ncnnc1[C]=O + [NH]c1cc(Cl)ccc1Br | 90.6
- C-Br: Cc1ncnnc1C(=O)Nc1[c]ccc(Cl)c1 + bromine atom, [Br] | 83.1

### Cc1ncnnc1NCc1c(N)nsc1S(=O)(=O)C1CC(C)C1

- C-N: Cc1ncnnc1NCc1[c]nsc1S(=O)(=O)C1CC(C)C1 + amino radical, [NH2] | 113.1
- C-H: Cc1n[c]nnc1NCc1c(N)nsc1S(=O)(=O)C1CC(C)C1 + hydrogen atom, [H] | 111.3
- C-N: Cc1[c]nncn1 + CC1CC(S(=O)(=O)c2snc(N)c2C[NH])C1 | 109.8
- C-C: [CH2]Nc1nncnc1C + CC1CC(S(=O)(=O)c2[c]c(N)ns2)C1 | 109.6
- C-H: [CH2]C1CC(S(=O)(=O)c2snc(N)c2CNc2nncnc2C)C1 + hydrogen atom, [H] | 101.5
- N-H: Cc1ncnnc1NCc1c([NH])nsc1S(=O)(=O)C1CC(C)C1 + hydrogen atom, [H] | 100.7
- C-H: Cc1ncnnc1NCc1c(N)nsc1S(=O)(=O)C1[CH]C(C)C1 + hydrogen atom, [H] | 100.5
- C-C: methyl radical, [CH3] + CC1CC(S(=O)(=O)c2snc(N)c2CNc2[c]ncnn2)C1 | 99.6
- C-H: Cc1ncnnc1NCc1c(N)nsc1S(=O)(=O)[C]1CC(C)C1 + hydrogen atom, [H] | 99.2
- N-H: Cc1ncnnc1[N]Cc1c(N)nsc1S(=O)(=O)C1CC(C)C1 + hydrogen atom, [H] | 99.1
- C-H: C[C]1CC(S(=O)(=O)c2snc(N)c2CNc2nncnc2C)C1 + hydrogen atom, [H] | 98.5
- C-C: Cc1ncnnc1NCc1c(N)nsc1S(=O)(=O)C1C[CH]C1 + methyl radical, [CH3] | 91.7
- C-H: [CH2]c1ncnnc1NCc1c(N)nsc1S(=O)(=O)C1CC(C)C1 + hydrogen atom, [H] | 91.3
- C-S: Cc1ncnnc1NCc1[c]snc1N + CC1CC([S](=O)=O)C1 | 89.0
- C-H: Cc1ncnnc1N[CH]c1c(N)nsc1S(=O)(=O)C1CC(C)C1 + hydrogen atom, [H] | 81.7
- C-S: Cc1ncnnc1NCc1c(N)nsc1[S](=O)=O + CC1C[CH]C1 | 77.4
- C-N: Cc1ncnnc1[NH] + [CH2]c1c(N)nsc1S(=O)(=O)C1CC(C)C1 | 73.8

### Cc1ncnnc1S(=O)(=O)c1ccncc1OCCC=O

- C-H: Cc1ncnnc1S(=O)(=O)c1[c]cncc1OCCC=O + hydrogen atom, [H] | 115.4
- C-H: Cc1n[c]nnc1S(=O)(=O)c1ccncc1OCCC=O + hydrogen atom, [H] | 110.4
- C-H: Cc1ncnnc1S(=O)(=O)c1c[c]ncc1OCCC=O + hydrogen atom, [H] | 108.9
- C-H: Cc1ncnnc1S(=O)(=O)c1ccn[c]c1OCCC=O + hydrogen atom, [H] | 105.7
- C-O: Cc1ncnnc1S(=O)(=O)c1[c]cncc1 + [O]CCC=O | 105.5
- C-C: methyl radical, [CH3] + O=CCCOc1cnccc1S(=O)(=O)c1[c]ncnn1 | 103.1
- C-H: Cc1ncnnc1S(=O)(=O)c1ccncc1O[CH]CC=O + hydrogen atom, [H] | 97.8
- C-H: Cc1ncnnc1S(=O)(=O)c1ccncc1OC[CH]C=O + hydrogen atom, [H] | 94.7
- C-H: [CH2]c1ncnnc1S(=O)(=O)c1ccncc1OCCC=O + hydrogen atom, [H] | 93.6
- C-H: Cc1ncnnc1S(=O)(=O)c1ccncc1OCC[C]=O + hydrogen atom, [H] | 90.4
- C-C: [CH2]COc1cnccc1S(=O)(=O)c1nncnc1C + formyl radical, [CH]=O | 85.9
- C-C: [CH2]Oc1cnccc1S(=O)(=O)c1nncnc1C + [CH2]C=O | 84.2
- C-S: Cc1ncnnc1[S](=O)=O + O=CCCOc1[c]ccnc1 | 83.2
- C-S: Cc1[c]nncn1 + O=CCCOc1cnccc1[S](=O)=O | 76.5
- C-O: Cc1ncnnc1S(=O)(=O)c1ccncc1[O] + [CH2]CC=O | 70.5

### Cc1ncoc1C(=O)OCN(C)C

- C-H: Cc1n[c]oc1C(=O)OCN(C)C + hydrogen atom, [H] | 118.6
- C-C: methyl radical, [CH3] + CN(C)COC(=O)c1[c]nco1 | 113.8
- C-C: Cc1[c]ocn1 + CN(C)CO[C]=O | 113.6
- C-O: Cc1ncoc1[C]=O + CN(C)C[O] | 99.7
- C-H: Cc1ncoc1C(=O)O[CH]N(C)C + hydrogen atom, [H] | 95.9
- C-H: [CH2]N(C)COC(=O)c1ocnc1C + hydrogen atom, [H] | 94.8
- C-H: [CH2]c1ncoc1C(=O)OCN(C)C + hydrogen atom, [H] | 89.9
- C-O: Cc1ncoc1C([O])=O + [CH2]N(C)C | 87.3
- C-N: [CH2]OC(=O)c1ocnc1C + C[N]C | 84.1
- C-N: C[N]COC(=O)c1ocnc1C + methyl radical, [CH3] | 83.0